Computed reaction enthalpies from bond strengths (gas phase, 298.15 K, bond dissociation enthalpies in kcal/mol, ±0.4 kcal/mol)

CC(C)C=CCS + [H][H] (hydrogen) -> C (methane) + CCC=CCS
Broken: C-C in CC(C)C=CCS 74.2, H-H in [H][H] (hydrogen) 104.1
Formed: C-H in C (methane) 104.7, C-H in CCC=CCS 84.6
ΔH = 178.3 - 189.3 = -11.0 kcal/mol

CCC=CCS + S (hydrogen sulfide) -> CCS + C=CCS
Broken: C-C in CCC=CCS 100.8, S-H in S (hydrogen sulfide) 90.9
Formed: C-S in CCS 74.3, C-H in C=CCS 111.4
ΔH = 191.7 - 185.7 = 6.0 kcal/mol